Calculated electron affinities of radicals (gas phase, 298.15 K, ±0.4 kcal/mol)

radical,anion,electron affinity (kcal/mol)
NCCCO[O],NCCCO[O-],31.1
[O]B(O)N1CCCNC1,[O-]B(O)N1CCCNC1,71.1